Enthalpies of isomers of C5H10ClN3O2, calculated (gas phase, 298.15 K, from a machine-learned potential, ±2 kJ/mol)

isomer: ΔH relative to the lowest isomer listed (kJ/mol)
CC(=O)NCNC(=O)NCCl: 0.0
CC(=O)NCNC(=O)[C@H](N)Cl: 18.6
NC(=O)CNC(=O)[C@H](N)CCl: 12.6
N[C@H]1CNC[C@@](Cl)([N+](=O)[O-])C1: 384.7
CC(=O)N[C@H](N)C(=O)NCCl: 16.6
COC(=O)[C@]1(Cl)NCN[C@@H]1N: 140.5